Computed reaction energies (gas phase, 298.15 K, from a machine-learned potential, ±0.8 kcal/mol):

reaction: type, heat of reaction (kcal/mol), ΔG (kcal/mol)
COc1ccc2cccc(C(=O)O)c2c1 + methanol (CO) ⇌ COC(=O)c1cccc2ccc(OC)cc12 + water (O): esterification with methanol, -4.7, -3.4
C=C(C)c1cc(-c2ccncc2)[nH]n1 + bromine (BrBr) ⇌ CC(Br)(CBr)c1cc(-c2ccncc2)[nH]n1: addition of bromine to the C=C bond, -25.7, -13.6
aminocyclopentane (NC1CCCC1) + chlorine (ClCl) ⇌ NC1CCCC1Cl + hydrogen chloride (Cl): chlorination of a saturated carbon, -32.5, -31.7